## Conformers, calculated (gas phase, atoms numbered as in the SMILES, hydrogens last, ±0.4 kJ/mol)

### N[C@@H]1CC[C@H](C(F)(F)F)[C@@H](N)C1

{"conformer": "1", "shape": "H13-N1-C2-C3 -62°; C4-C5-C6-F7 -65°; C5-C10-N11-H22 -69°; N1 on C2 axial; C6 on C5 equatorial; N11 on C10 equatorial", "delta_e_kj_per_mol": 0.00}
{"conformer": "2", "shape": "H13-N1-C2-C3 67°; C4-C5-C6-F7 54°; C5-C10-N11-H22 173°; N1 on C2 axial; C6 on C5 equatorial; N11 on C10 equatorial", "delta_e_kj_per_mol": 4.42}
{"conformer": "3", "shape": "H13-N1-C2-C3 64°; C4-C5-C6-F7 -63°; C5-C10-N11-H22 58°; N1 on C2 equatorial; C6 on C5 axial; N11 on C10 axial", "delta_e_kj_per_mol": 9.89}
{"conformer": "4", "shape": "H13-N1-C2-C3 179°; C4-C5-C6-F7 -64°; C5-C10-N11-H22 58°; N1 on C2 equatorial; C6 on C5 axial; N11 on C10 axial", "delta_e_kj_per_mol": 9.95}
{"conformer": "5", "shape": "H13-N1-C2-C3 55°; C4-C5-C6-F7 43°; C5-C10-N11-H22 63°; N1 on C2 axial; C6 on C5 equatorial; N11 on C10 equatorial", "delta_e_kj_per_mol": 11.96}

### N[C@@H]1CC[C@H](C(F)(F)F)[C@H](N)C1

{"conformer": "1", "shape": "H13-N1-C2-C3 78°; C4-C5-C6-F7 -178°; C5-C10-N11-H22 -179°; N1 on C2 axial; C6 on C5 equatorial; N11 on C10 axial; hydrogen bond N1-H···N11 2.25 Å", "delta_e_kj_per_mol": 0.00}
{"conformer": "2", "shape": "H13-N1-C2-C3 -177°; C4-C5-C6-F7 72°; C5-C10-N11-H22 161°; N1 on C2 axial; C6 on C5 equatorial; N11 on C10 axial; hydrogen bond N11-H···N1 2.23 Å", "delta_e_kj_per_mol": 3.50}
{"conformer": "3", "shape": "H13-N1-C2-C3 -62°; C4-C5-C6-F7 45°; C5-C10-N11-H22 -69°; N1 on C2 equatorial; C6 on C5 axial; N11 on C10 equatorial", "delta_e_kj_per_mol": 7.86}
{"conformer": "4", "shape": "H13-N1-C2-C3 60°; C4-C5-C6-F7 -66°; C5-C10-N11-H22 172°; N1 on C2 equatorial; C6 on C5 axial; N11 on C10 equatorial", "delta_e_kj_per_mol": 8.86}
{"conformer": "5", "shape": "H13-N1-C2-C3 63°; C4-C5-C6-F7 162°; C5-C10-N11-H22 173°; N1 on C2 equatorial; C6 on C5 axial; N11 on C10 equatorial", "delta_e_kj_per_mol": 12.15}

### N[C@@H]1CC[C@@H](O)C[C@H]1C=O

{"conformer": "1", "shape": "H11-N1-C2-C3 -52°; C4-C5-O6-H19 -56°; C7-C8-C9-O10 121°; N1 on C2 equatorial; O6 on C5 equatorial; C9 on C8 equatorial", "delta_e_kj_per_mol": 0.00}
{"conformer": "2", "shape": "H11-N1-C2-C3 -169°; C4-C5-O6-H19 57°; C7-C8-C9-O10 117°; N1 on C2 equatorial; O6 on C5 equatorial; C9 on C8 equatorial", "delta_e_kj_per_mol": 1.11}
{"conformer": "3", "shape": "H11-N1-C2-C3 63°; C4-C5-O6-H19 55°; C7-C8-C9-O10 119°; N1 on C2 equatorial; O6 on C5 equatorial; C9 on C8 equatorial", "delta_e_kj_per_mol": 5.38}
{"conformer": "4", "shape": "H11-N1-C2-C3 -176°; C4-C5-O6-H19 -49°; C7-C8-C9-O10 143°; N1 on C2 axial; O6 on C5 axial; C9 on C8 axial", "delta_e_kj_per_mol": 5.47}
{"conformer": "5", "shape": "H11-N1-C2-C3 -65°; C4-C5-O6-H19 175°; C7-C8-C9-O10 -7°; N1 on C2 equatorial; O6 on C5 equatorial; C9 on C8 equatorial", "delta_e_kj_per_mol": 7.82}

### NC[C@@H]1C[C@H](C2CC2)CC[C@@H]1Cc1ccccc1

{"conformer": "1", "shape": "H19-N1-C2-C3 -69°; N1-C2-C3-C4 -68°; C4-C5-C6-C7 153°; C10-C11-C12-C13 59°; C11-C12-C13-C14 73°; C2 on C3 equatorial; C6 on C5 equatorial; C12 on C11 axial", "delta_e_kj_per_mol": 0.00}
{"conformer": "2", "shape": "H19-N1-C2-C3 -69°; N1-C2-C3-C4 -68°; C4-C5-C6-C7 -46°; C10-C11-C12-C13 59°; C11-C12-C13-C14 -107°; C2 on C3 equatorial; C6 on C5 equatorial; C12 on C11 axial", "delta_e_kj_per_mol": 5.99}
{"conformer": "3", "shape": "H19-N1-C2-C3 56°; N1-C2-C3-C4 -179°; C4-C5-C6-C7 -79°; C10-C11-C12-C13 58°; C11-C12-C13-C14 -108°; C2 on C3 equatorial; C6 on C5 equatorial; C12 on C11 axial", "delta_e_kj_per_mol": 6.16}
{"conformer": "4", "shape": "H19-N1-C2-C3 -171°; N1-C2-C3-C4 -68°; C4-C5-C6-C7 83°; C10-C11-C12-C13 156°; C11-C12-C13-C14 125°; C2 on C3 equatorial; C6 on C5 equatorial; C12 on C11 axial", "delta_e_kj_per_mol": 7.26}
{"conformer": "5", "shape": "H19-N1-C2-C3 -173°; N1-C2-C3-C4 -70°; C4-C5-C6-C7 -78°; C10-C11-C12-C13 58°; C11-C12-C13-C14 71°; C2 on C3 equatorial; C6 on C5 equatorial; C12 on C11 axial", "delta_e_kj_per_mol": 8.10}

### NC[C@@H]1C[C@@H](Cc2ccccc2)CC[C@@H]1C=O

{"conformer": "1", "shape": "H18-N1-C2-C3 149°; N1-C2-C3-C4 -172°; C4-C5-C6-C7 -63°; C5-C6-C7-C8 -72°; C14-C15-C16-O17 -4°; C2 on C3 axial; C6 on C5 equatorial; C16 on C15 equatorial", "delta_e_kj_per_mol": 0.00}
{"conformer": "2", "shape": "H18-N1-C2-C3 -178°; N1-C2-C3-C4 170°; C4-C5-C6-C7 64°; C5-C6-C7-C8 91°; C14-C15-C16-O17 174°; C2 on C3 axial; C6 on C5 equatorial; C16 on C15 equatorial", "delta_e_kj_per_mol": 2.43}
{"conformer": "3", "shape": "H18-N1-C2-C3 49°; N1-C2-C3-C4 -170°; C4-C5-C6-C7 -62°; C5-C6-C7-C8 110°; C14-C15-C16-O17 -2°; C2 on C3 axial; C6 on C5 equatorial; C16 on C15 equatorial", "delta_e_kj_per_mol": 2.63}
{"conformer": "4", "shape": "H18-N1-C2-C3 61°; N1-C2-C3-C4 -60°; C4-C5-C6-C7 -63°; C5-C6-C7-C8 106°; C14-C15-C16-O17 -145°; C2 on C3 axial; C6 on C5 equatorial; C16 on C15 equatorial", "delta_e_kj_per_mol": 3.62}
{"conformer": "5", "shape": "H18-N1-C2-C3 -58°; N1-C2-C3-C4 -64°; C4-C5-C6-C7 63°; C5-C6-C7-C8 90°; C14-C15-C16-O17 -143°; C2 on C3 axial; C6 on C5 equatorial; C16 on C15 equatorial", "delta_e_kj_per_mol": 8.40}

### NC[C@@H]1C[C@H](Cc2ccccc2)CC[C@@H]1C=O

{"conformer": "1", "shape": "H18-N1-C2-C3 -170°; N1-C2-C3-C4 -179°; C4-C5-C6-C7 63°; C5-C6-C7-C8 -102°; C14-C15-C16-O17 -114°; C2 on C3 equatorial; C6 on C5 equatorial; C16 on C15 axial", "delta_e_kj_per_mol": 0.00}
{"conformer": "2", "shape": "H18-N1-C2-C3 -82°; N1-C2-C3-C4 179°; C4-C5-C6-C7 61°; C5-C6-C7-C8 -107°; C14-C15-C16-O17 153°; C2 on C3 equatorial; C6 on C5 equatorial; C16 on C15 axial", "delta_e_kj_per_mol": 1.92}
{"conformer": "3", "shape": "H18-N1-C2-C3 162°; N1-C2-C3-C4 179°; C4-C5-C6-C7 175°; C5-C6-C7-C8 105°; C14-C15-C16-O17 152°; C2 on C3 equatorial; C6 on C5 equatorial; C16 on C15 axial", "delta_e_kj_per_mol": 2.08}
{"conformer": "4", "shape": "H18-N1-C2-C3 -168°; N1-C2-C3-C4 -66°; C4-C5-C6-C7 176°; C5-C6-C7-C8 -72°; C14-C15-C16-O17 -117°; C2 on C3 equatorial; C6 on C5 equatorial; C16 on C15 axial", "delta_e_kj_per_mol": 4.77}
{"conformer": "5", "shape": "H18-N1-C2-C3 -68°; N1-C2-C3-C4 -177°; C4-C5-C6-C7 173°; C5-C6-C7-C8 105°; C14-C15-C16-O17 -119°; C2 on C3 equatorial; C6 on C5 equatorial; C16 on C15 axial", "delta_e_kj_per_mol": 5.41}